Tautomers (computed, isolated molecules, 298.15 K, from a machine-learned potential, ±0.04 eV)

tautomer A,tautomer B,ΔH (A to B) (eV),ΔG (A to B) (eV)
CCC(N)(Nc1cnc(S(N)(=O)=O)cn1)c1nc(C(C)(C)C)ns1,CCC(N)(N=c1cnc(S(N)(=O)=O)c[nH]1)c1nc(C(C)(C)C)ns1,0.334,0.335